# Bond dissociation enthalpies, computed (gas phase, 298.15 K, ±0.02 eV)

## CC(=O)OC1CCC(=O)C(S)C1

| bond | radicals formed | bond dissociation enthalpy (eV) |
| --- | --- | --- |
| C-C | [CH3] + O=[C]OC1CCC(=O)C(S)C1 | 4.097 |
| C-O | C[C]=O + [O]C1CCC(=O)C(S)C1 | 4.371 |
| C-O | CC([O])=O + O=C1CC[CH]CC1S | 3.911 |
| C-S | CC(=O)OC1C[CH]C(=O)CC1 + [SH] | 2.855 |
| C-H | [CH2]C(=O)OC1CCC(=O)C(S)C1 + [H] | 4.293 |
| C-H | CC(=O)O[C]1CCC(=O)C(S)C1 + [H] | 4.337 |
| C-H | CC(=O)OC1[CH]CC(=O)C(S)C1 + [H] | 4.347 |
| C-H | CC(=O)OC1C[CH]C(=O)C(S)C1 + [H] | 4.001 |
| C-H | CC(=O)OC1CCC(=O)[C](S)C1 + [H] | 3.460 |
| S-H | CC(=O)OC1CCC(=O)C([S])C1 + [H] | 3.826 |
| C-H | CC(=O)OC1[CH]C(S)C(=O)CC1 + [H] | 4.310 |

## CC(=O)OC1CCC(=O)C(c2ccccc2)C1

| bond | radicals formed | bond dissociation enthalpy (eV) |
| --- | --- | --- |
| C-C | [CH3] + O=[C]OC1CCC(=O)C(c2ccccc2)C1 | 4.107 |
| C-O | C[C]=O + [O]C1CCC(=O)C(c2ccccc2)C1 | 4.404 |
| C-O | CC([O])=O + O=C1CC[CH]CC1c1ccccc1 | 3.946 |
| C-C | CC(=O)OC1C[CH]C(=O)CC1 + [c]1ccccc1 | 4.060 |
| C-H | [CH2]C(=O)OC1CCC(=O)C(c2ccccc2)C1 + [H] | 4.269 |
| C-H | CC(=O)O[C]1CCC(=O)C(c2ccccc2)C1 + [H] | 4.293 |
| C-H | CC(=O)OC1[CH]CC(=O)C(c2ccccc2)C1 + [H] | 4.335 |
| C-H | CC(=O)OC1C[CH]C(=O)C(c2ccccc2)C1 + [H] | 4.012 |
| C-H | CC(=O)OC1CCC(=O)[C](c2ccccc2)C1 + [H] | 3.659 |
| C-H | CC(=O)OC1CCC(=O)C(c2[c]cccc2)C1 + [H] | 4.892 |
| C-H | CC(=O)OC1CCC(=O)C(c2c[c]ccc2)C1 + [H] | 4.884 |
| C-H | CC(=O)OC1CCC(=O)C(c2cc[c]cc2)C1 + [H] | 4.897 |
| C-H | CC(=O)OC1[CH]C(c2ccccc2)C(=O)CC1 + [H] | 4.330 |

## CC(C)(C)C1CC(C#N)CCC1=O

| bond | radicals formed | bond dissociation enthalpy (eV) |
| --- | --- | --- |
| C-C | [CH3] + C[C](C)C1CC(C#N)CCC1=O | 3.700 |
| C-C | C[C](C)C + N#CC1C[CH]C(=O)CC1 | 3.289 |
| C-C | CC(C)(C)C1C[CH]CCC1=O + [C]#N | 5.171 |
| C-H | [CH2]C(C)(C)C1CC(C#N)CCC1=O + [H] | 4.400 |
| C-H | CC(C)(C)[C]1CC(C#N)CCC1=O + [H] | 3.869 |
| C-H | CC(C)(C)C1[CH]C(C#N)CCC1=O + [H] | 4.274 |
| C-H | CC(C)(C)C1C[C](C#N)CCC1=O + [H] | 3.929 |
| C-H | CC(C)(C)C1CC(C#N)[CH]CC1=O + [H] | 4.311 |
| C-H | CC(C)(C)C1CC(C#N)C[CH]C1=O + [H] | 4.012 |

## CC(C)(C)C1CC(C(=O)O)CCC1=O

| bond | radicals formed | bond dissociation enthalpy (eV) |
| --- | --- | --- |
| C-C | [CH3] + C[C](C)C1CC(C(=O)O)CCC1=O | 3.689 |
| C-C | C[C](C)C + O=C1[CH]CC(C(=O)O)CC1 | 3.276 |
| C-C | CC(C)(C)C1C[CH]CCC1=O + O=[C]O | 3.980 |
| C-O | CC(C)(C)C1CC([C]=O)CCC1=O + [OH] | 4.738 |
| C-H | [CH2]C(C)(C)C1CC(C(=O)O)CCC1=O + [H] | 4.407 |
| C-H | CC(C)(C)[C]1CC(C(=O)O)CCC1=O + [H] | 3.865 |
| C-H | CC(C)(C)C1[CH]C(C(=O)O)CCC1=O + [H] | 4.277 |
| C-H | CC(C)(C)C1C[C](C(=O)O)CCC1=O + [H] | 3.962 |
| O-H | CC(C)(C)C1CC(C([O])=O)CCC1=O + [H] | 4.740 |
| C-H | CC(C)(C)C1CC(C(=O)O)[CH]CC1=O + [H] | 4.322 |
| C-H | CC(C)(C)C1CC(C(=O)O)C[CH]C1=O + [H] | 4.000 |

## CC(C)(C)C1CC(C2CC2)CCC1=O

| bond | radicals formed | bond dissociation enthalpy (eV) |
| --- | --- | --- |
| C-C | [CH3] + C[C](C)C1CC(C2CC2)CCC1=O | 3.681 |
| C-C | C[C](C)C + O=C1[CH]CC(C2CC2)CC1 | 3.266 |
| C-C | CC(C)(C)C1C[CH]CCC1=O + [CH]1CC1 | 4.277 |
| C-H | [CH2]C(C)(C)C1CC(C2CC2)CCC1=O + [H] | 4.424 |
| C-H | CC(C)(C)[C]1CC(C2CC2)CCC1=O + [H] | 3.860 |
| C-H | CC(C)(C)C1[CH]C(C2CC2)CCC1=O + [H] | 4.262 |
| C-H | CC(C)(C)C1C[C](C2CC2)CCC1=O + [H] | 4.184 |
| C-H | CC(C)(C)C1CC([C]2CC2)CCC1=O + [H] | 4.610 |
| C-H | CC(C)(C)C1CC(C2[CH]C2)CCC1=O + [H] | 4.721 |
| C-H | CC(C)(C)C1CC(C2CC2)[CH]CC1=O + [H] | 4.290 |
| C-H | CC(C)(C)C1CC(C2CC2)C[CH]C1=O + [H] | 4.133 |

## CC(C)(C)C1CC(CN)CCC1=O

| bond | radicals formed | bond dissociation enthalpy (eV) |
| --- | --- | --- |
| C-C | [CH3] + C[C](C)C1CC(CN)CCC1=O | 3.679 |
| C-C | C[C](C)C + NCC1C[CH]C(=O)CC1 | 3.255 |
| C-C | CC(C)(C)C1C[CH]CCC1=O + [CH2]N | 3.540 |
| C-N | [CH2]C1CCC(=O)C(C(C)(C)C)C1 + [NH2] | 3.721 |
| C-H | [CH2]C(C)(C)C1CC(CN)CCC1=O + [H] | 4.405 |
| C-H | CC(C)(C)[C]1CC(CN)CCC1=O + [H] | 3.843 |
| C-H | CC(C)(C)C1[CH]C(CN)CCC1=O + [H] | 4.237 |
| C-H | CC(C)(C)C1C[C](CN)CCC1=O + [H] | 4.232 |
| C-H | CC(C)(C)C1CC([CH]N)CCC1=O + [H] | 3.984 |
| N-H | CC(C)(C)C1CC(C[NH])CCC1=O + [H] | 4.292 |
| C-H | CC(C)(C)C1CC(CN)[CH]CC1=O + [H] | 4.286 |
| C-H | CC(C)(C)C1CC(CN)C[CH]C1=O + [H] | 3.983 |

## CC(C)(C)C1CC(CO)CCC1=O

| bond | radicals formed | bond dissociation enthalpy (eV) |
| --- | --- | --- |
| C-C | [CH3] + C[C](C)C1CC(CO)CCC1=O | 3.685 |
| C-C | C[C](C)C + O=C1[CH]CC(CO)CC1 | 3.270 |
| C-C | CC(C)(C)C1C[CH]CCC1=O + [CH2]O | 3.736 |
| C-O | [CH2]C1CCC(=O)C(C(C)(C)C)C1 + [OH] | 4.102 |
| C-H | [CH2]C(C)(C)C1CC(CO)CCC1=O + [H] | 4.408 |
| C-H | CC(C)(C)[C]1CC(CO)CCC1=O + [H] | 3.868 |
| C-H | CC(C)(C)C1[CH]C(CO)CCC1=O + [H] | 4.253 |
| C-H | CC(C)(C)C1C[C](CO)CCC1=O + [H] | 4.253 |
| C-H | CC(C)(C)C1CC([CH]O)CCC1=O + [H] | 4.128 |
| O-H | CC(C)(C)C1CC(C[O])CCC1=O + [H] | 4.545 |
| C-H | CC(C)(C)C1CC(CO)[CH]CC1=O + [H] | 4.284 |
| C-H | CC(C)(C)C1CC(CO)C[CH]C1=O + [H] | 3.991 |

## CC(C)(C)C1CC(F)CCC1=O

| bond | radicals formed | bond dissociation enthalpy (eV) |
| --- | --- | --- |
| C-C | [CH3] + C[C](C)C1CC(F)CCC1=O | 3.718 |
| C-C | C[C](C)C + O=C1[CH]CC(F)CC1 | 3.299 |
| C-F | CC(C)(C)C1C[CH]CCC1=O + [F] | 5.001 |
| C-H | [CH2]C(C)(C)C1CC(F)CCC1=O + [H] | 4.405 |
| C-H | CC(C)(C)[C]1CC(F)CCC1=O + [H] | 3.887 |
| C-H | CC(C)(C)C1[CH]C(F)CCC1=O + [H] | 4.296 |
| C-H | CC(C)(C)C1C[C](F)CCC1=O + [H] | 4.322 |
| C-H | CC(C)(C)C1CC(F)[CH]CC1=O + [H] | 4.326 |
| C-H | CC(C)(C)C1CC(F)C[CH]C1=O + [H] | 4.035 |